Distorted molecules: calculated positions (Å), displacements from the relaxed shape (Å), forces (eV/Å, ±0.009) and work on the way back, half of force times distance (eV); atoms in the order of the SMILES, hydrogens last

**NC(=O)C(C(=O)O)C(=O)O**

N1: at (1.043, 1.383, 1.425); moved by (0.038, 0.054, 0.011); force (1.988, -1.789, 0.770); work (0.006)
C2: at (1.192, 0.156, 0.730); moved by (0.149, -0.042, 0.007); force (-2.641, 3.502, 0.344); work (0.269)
O3: at (2.046, -0.695, 0.896); moved by (0.136, -0.033, -0.014); force (-0.654, 0.904, -0.123); work (0.059)
C4: at (0.006, 0.065, -0.503); moved by (-0.004, 0.061, -0.102); force (-4.135, -4.491, 8.628); work (0.569)
C5: at (-1.321, 0.863, -0.372); moved by (-0.061, -0.020, -0.052); force (1.527, 5.183, 1.972); work (0.150)
O6: at (-1.161, 1.978, 0.257); moved by (0.085, 0.015, 0.035); force (-2.181, -3.902, -2.546); work (0.167)
O7: at (-2.457, 0.476, -0.996); moved by (-0.129, 0.040, -0.062); force (3.211, -0.852, 1.053); work (0.257)
C8: at (-0.351, -1.469, -0.709); moved by (-0.098, 0.010, 0.039); force (6.593, -1.002, 0.154); work (0.325)
O9: at (-1.229, -1.858, -1.364); moved by (0.031, -0.050, -0.020); force (-3.831, -0.330, -1.278); work (0.038)
O10: at (0.749, -2.401, -0.548); moved by (0.075, -0.060, -0.103); force (-3.482, 1.889, -0.294); work (0.172)
H11: at (1.768, 1.551, 2.187); moved by (0.069, 0.091, 0.058); force (-1.526, -0.416, -1.521); work (0.116)
H12: at (0.191, 1.996, 1.369); moved by (-0.065, 0.010, 0.127); force (1.207, -1.287, -0.494); work (0.077)
H13: at (0.507, 0.230, -1.273); moved by (-0.017, -0.152, 0.021); force (4.073, 2.010, -7.007); work (0.261)
H14: at (-2.100, -0.435, -1.270); moved by (0.042, 0.051, -0.015); force (-1.571, 0.326, -0.453); work (0.021)
H15: at (1.319, -1.939, 0.053); moved by (-0.050, -0.076, -0.046); force (1.421, 0.255, 0.796); work (0.064)

Sum of the work: 2.550 eV. Energy above the relaxed shape: 2.637 eV

**C=CCc1cccc(-c2ccco2)c1**

C1: at (0.261, 2.592, -2.325); moved by (0.009, -0.003, -0.007); force (-0.044, 1.443, -0.518); work (0.001)
C2: at (-0.988, 2.229, -2.591); moved by (0.002, 0.025, 0.004); force (0.017, -0.786, 0.115); work (0.010)
C3: at (-1.581, 0.872, -2.213); moved by (0.016, -0.003, 0.017); force (-0.751, 0.320, -1.951); work (0.023)
C4: at (-0.663, -0.041, -1.485); moved by (0.007, 0.005, 0.004); force (0.214, -0.486, 0.210); work (0.000)
C5: at (0.130, -0.956, -2.190); moved by (-0.012, -0.009, -0.010); force (0.178, 0.350, 3.138); work (0.018)
C6: at (1.003, -1.780, -1.478); moved by (-0.014, -0.005, 0.011); force (-0.709, 0.666, 0.373); work (-0.005)
C7: at (1.067, -1.724, -0.089); moved by (-0.033, -0.010, 0.015); force (-0.280, 0.598, -0.438); work (0.002)
C8: at (0.280, -0.804, 0.638); moved by (-0.016, 0.013, 0.035); force (0.753, -1.013, -1.939); work (0.047)
C9: at (0.405, -0.754, 2.047); moved by (0.045, -0.017, -0.008); force (-2.182, 1.867, 2.312); work (0.074)
C10: at (-0.281, 0.031, 2.982); moved by (-0.031, -0.034, 0.009); force (0.966, -0.538, -0.617); work (0.009)
C11: at (0.200, -0.376, 4.259); moved by (-0.022, -0.024, 0.004); force (-0.335, 0.746, 0.592); work (0.004)
C12: at (1.091, -1.359, 4.033); moved by (0.009, 0.014, 0.010); force (-0.390, 0.105, 0.009); work (0.001)
O13: at (1.182, -1.594, 2.723); moved by (0.001, 0.028, 0.031); force (1.331, -1.341, -1.106); work (0.035)
C14: at (-0.586, 0.018, -0.093); moved by (-0.005, 0.007, 0.011); force (1.025, -1.112, -0.675); work (0.010)
H15: at (0.908, 1.956, -1.783); moved by (-0.034, 0.001, 0.002); force (0.651, -0.522, 0.420); work (0.011)
H16: at (0.647, 3.584, -2.634); moved by (0.043, 0.015, -0.012); force (-0.323, -0.822, 0.245); work (0.015)
H17: at (-1.623, 2.901, -3.141); moved by (0.024, 0.022, -0.008); force (-0.271, 0.082, -0.090); work (0.002)
H18: at (-2.489, 1.059, -1.651); moved by (0.003, 0.005, -0.021); force (-0.166, -0.028, 0.278); work (0.003)
H19: at (-1.961, 0.386, -3.189); moved by (-0.018, -0.002, -0.043); force (0.656, 0.571, 1.357); work (0.036)
H20: at (0.052, -0.987, -3.204); moved by (-0.031, 0.010, 0.055); force (-0.067, -0.185, -2.651); work (0.073)
H21: at (1.634, -2.451, -1.998); moved by (-0.005, 0.023, 0.033); force (0.482, -0.634, -0.429); work (0.016)
H22: at (1.756, -2.367, 0.411); moved by (-0.022, -0.007, -0.023); force (0.253, -0.261, 0.396); work (0.006)
H23: at (-0.960, 0.828, 2.774); moved by (-0.013, -0.029, 0.010); force (-0.239, 0.168, -0.079); work (0.001)
H24: at (-0.022, 0.047, 5.232); moved by (0.022, -0.006, 0.016); force (-0.129, -0.129, -0.309); work (0.004)
H25: at (1.662, -1.999, 4.647); moved by (-0.013, 0.000, -0.016); force (0.451, -0.342, 0.507); work (0.007)
H26: at (-1.204, 0.671, 0.421); moved by (0.006, -0.037, -0.014); force (-1.092, 1.282, 0.850); work (0.033)

Sum of the work: 0.434 eV. Energy above the relaxed shape: 0.429 eV

**C=C/C=C/S[C@H](C=C)C1CCC1**

C1: at (-0.283, 4.390, 3.489); moved by (0.000, 0.022, -0.030); force (-3.038, -0.773, -2.849); work (-0.034)
C2: at (-0.690, 3.455, 2.570); moved by (-0.010, -0.036, -0.017); force (1.786, 0.284, 1.375); work (0.026)
C3: at (0.006, 2.120, 2.391); moved by (0.084, -0.067, -0.003); force (-4.190, 1.873, -2.793); work (0.235)
C4: at (-0.486, 1.272, 1.427); moved by (0.031, -0.049, -0.039); force (-0.410, 2.452, 1.029); work (0.086)
S5: at (0.026, -0.304, 1.287); moved by (-0.077, -0.004, -0.020); force (0.837, -2.321, 0.346); work (0.031)
C6: at (-0.212, -0.664, -0.482); moved by (-0.042, -0.068, -0.005); force (2.831, 2.716, -1.078); work (0.149)
C7: at (-1.614, -0.597, -0.810); moved by (0.008, -0.053, 0.001); force (-1.780, 1.990, -1.758); work (0.061)
C8: at (-2.175, 0.354, -1.639); moved by (-0.006, -0.011, -0.020); force (1.756, -0.949, 1.210); work (0.012)
C9: at (0.433, -1.994, -0.788); moved by (-0.002, -0.045, 0.006); force (0.422, 1.301, -2.288); work (0.037)
C10: at (0.527, -2.460, -2.335); moved by (0.007, -0.093, -0.055); force (-0.194, 3.224, 0.612); work (0.167)
C11: at (1.928, -2.939, -2.028); moved by (0.041, 0.074, -0.062); force (-2.593, -3.582, 2.381); work (0.260)
C12: at (1.948, -2.078, -0.804); moved by (-0.019, 0.046, -0.100); force (0.845, -2.811, 3.645); work (0.255)
H13: at (-0.809, 5.318, 3.664); moved by (-0.049, -0.012, 0.038); force (0.013, -0.031, -0.272); work (0.005)
H14: at (0.453, 4.142, 4.115); moved by (-0.075, 0.009, -0.081); force (2.889, -0.687, 2.393); work (0.208)
H15: at (-1.504, 3.755, 1.949); moved by (-0.005, 0.005, 0.024); force (-0.434, -0.397, -0.587); work (0.007)
H16: at (0.750, 1.879, 3.039); moved by (0.002, -0.035, -0.002); force (2.151, -0.734, 1.614); work (-0.013)
H17: at (-1.360, 1.572, 0.828); moved by (-0.020, -0.010, 0.019); force (0.515, 0.019, 0.195); work (0.003)
H18: at (0.410, 0.241, -0.997); moved by (0.040, 0.064, 0.031); force (-1.450, -2.146, 0.714); work (0.087)
H19: at (-2.199, -1.324, -0.275); moved by (0.042, -0.018, 0.073); force (-0.555, -0.200, -0.155); work (0.016)
H20: at (-1.596, 1.162, -2.117); moved by (-0.031, 0.027, -0.035); force (0.024, -0.701, 0.378); work (0.016)
H21: at (-3.209, 0.398, -1.846); moved by (0.017, 0.041, -0.003); force (-0.996, -0.222, -0.017); work (0.013)
H22: at (-0.020, -2.700, -0.167); moved by (0.051, 0.024, 0.044); force (-0.575, -1.526, 0.832); work (0.015)
H23: at (0.645, -1.486, -2.922); moved by (0.012, 0.001, -0.008); force (-0.653, -1.254, 0.473); work (0.006)
H24: at (-0.281, -3.066, -2.685); moved by (-0.009, -0.071, -0.005); force (-0.120, -0.477, -0.536); work (-0.019)
H25: at (2.679, -2.897, -2.705); moved by (0.002, 0.019, 0.001); force (2.117, 0.279, -2.178); work (-0.004)
H26: at (1.790, -4.035, -1.686); moved by (0.016, 0.028, 0.015); force (0.628, 1.462, -0.548); work (-0.021)
H27: at (2.454, -1.187, -0.935); moved by (-0.013, -0.008, -0.019); force (0.750, 2.016, -0.225); work (0.011)
H28: at (2.380, -2.604, 0.166); moved by (-0.003, -0.055, -0.040); force (-0.574, 1.196, -1.914); work (-0.006)

Sum of the work: 1.608 eV. Energy above the relaxed shape: 1.624 eV

**N#CC[C@H]1C(=O)N[C@H]1c1ccncc1**

N1: at (-2.578, 1.645, -1.545); moved by (-0.020, -0.001, 0.047); force (-2.138, 0.175, -3.563); work (0.062)
C2: at (-1.965, 1.571, -0.607); moved by (0.031, -0.019, -0.024); force (1.875, 0.026, 3.366); work (0.012)
C3: at (-1.228, 1.550, 0.643); moved by (0.001, 0.014, -0.018); force (0.736, -0.873, 0.245); work (0.008)
C4: at (0.254, 1.802, 0.440); moved by (0.010, -0.006, 0.032); force (0.162, 0.200, -0.978); work (0.015)
C5: at (1.185, 1.707, 1.628); moved by (0.028, -0.028, -0.016); force (-0.803, 2.085, 3.264); work (0.067)
O6: at (1.196, 2.304, 2.718); moved by (0.001, 0.016, 0.010); force (0.254, -1.456, -2.282); work (0.023)
N7: at (1.944, 0.761, 1.059); moved by (0.014, -0.011, 0.003); force (-1.172, 0.334, -1.092); work (0.012)
C8: at (1.159, 0.677, -0.178); moved by (0.009, 0.010, -0.004); force (0.671, -0.212, -1.141); work (-0.004)
C9: at (0.529, -0.664, -0.446); moved by (0.036, -0.004, -0.024); force (-0.604, -0.584, 1.704); work (0.030)
C10: at (-0.088, -0.967, -1.642); moved by (-0.031, -0.028, 0.028); force (1.687, 3.173, -1.650); work (0.094)
C11: at (-0.683, -2.155, -1.835); moved by (0.016, -0.001, 0.031); force (-1.877, -1.440, -1.706); work (0.041)
N12: at (-0.848, -3.079, -0.899); moved by (-0.028, 0.012, 0.023); force (0.144, -0.280, -0.591); work (0.010)
C13: at (-0.293, -2.795, 0.259); moved by (-0.005, 0.021, -0.010); force (-0.174, -1.767, 1.831); work (0.027)
C14: at (0.368, -1.635, 0.579); moved by (-0.001, -0.008, 0.010); force (0.400, 1.424, -1.540); work (0.014)
H15: at (-1.613, 2.281, 1.326); moved by (0.002, -0.006, -0.023); force (-0.299, 0.422, 0.260); work (0.005)
H16: at (-1.350, 0.567, 1.106); moved by (0.023, 0.009, -0.016); force (-0.144, 0.088, -0.015); work (0.001)
H17: at (0.421, 2.736, -0.097); moved by (0.045, -0.011, 0.029); force (-0.086, 0.033, 0.080); work (0.001)
H18: at (2.756, 0.313, 1.346); moved by (-0.026, -0.012, -0.008); force (1.575, -0.787, 0.561); work (0.018)
H19: at (1.726, 1.013, -1.101); moved by (0.030, 0.029, -0.038); force (-0.616, -0.287, 1.067); work (0.034)
H20: at (-0.002, -0.212, -2.489); moved by (-0.002, 0.008, -0.012); force (-0.265, -1.151, 1.073); work (0.011)
H21: at (-1.134, -2.378, -2.821); moved by (0.006, 0.009, 0.006); force (0.308, 0.111, 0.688); work (-0.003)
H22: at (-0.375, -3.618, 1.005); moved by (0.017, -0.035, -0.020); force (0.026, 0.867, -0.392); work (0.011)
H23: at (0.755, -1.441, 1.544); moved by (-0.022, 0.025, -0.013); force (0.338, -0.098, 0.810); work (0.010)

Sum of the work: 0.497 eV. Energy above the relaxed shape: 0.503 eV